Electron affinities of radicals (computed, gas phase, 298.15 K, ±2 kJ/mol)

radical: anion | electron affinity (kJ/mol)
- COC(C[NH])(OC)C(F)(F)F: COC(C[NH-])(OC)C(F)(F)F | 117
- COC(CC[NH])=NCC(C)=O: COC(CC[NH-])=NCC(C)=O | 139
- COC(CCN)=N[CH]C(C)=O: COC(CCN)=N[CH-]C(C)=O | 183
- [CH2]C(=O)CN=C(CCN)OC: [CH2-]C(=O)CN=C(CCN)OC | 204